Bonds broken and formed, calculated (isolated molecules, 298.15 K, bond dissociation enthalpies in kJ/mol, ±3 kJ/mol):

NC(=O)C(N)C(=O)OCCc1ccccc1 + hydrogen chloride, Cl -> NC(=O)C(N)C(=O)OCCl + toluene, Cc1ccccc1: ΔH 39 kJ/mol
  broken: C-C in NC(=O)C(N)C(=O)OCCc1ccccc1 330, Cl-H in hydrogen chloride, Cl 431
  formed: C-Cl in NC(=O)C(N)C(=O)OCCl 347, C-H in toluene, Cc1ccccc1 375

NC(=O)C(N)C(=O)OCS + hydrogen chloride, Cl -> NC(=O)C(N)(Cl)C(=O)OCS + hydrogen, [H][H]: ΔH 75 kJ/mol
  broken: C-H in NC(=O)C(N)C(=O)OCS 349, Cl-H in hydrogen chloride, Cl 431
  formed: C-Cl in NC(=O)C(N)(Cl)C(=O)OCS 270, H-H in hydrogen, [H][H] 435

NC(=O)C(N)C(=O)OCc1ccccc1 + chlorine, ClCl -> hydrogen chloride, Cl + NC(=O)C(N)C(=O)OCc1ccc(Cl)cc1: ΔH -124 kJ/mol
  broken: H-C in NC(=O)C(N)C(=O)OCc1ccccc1 472, Cl-Cl in chlorine, ClCl 242
  formed: H-Cl in hydrogen chloride, Cl 431, C-Cl in NC(=O)C(N)C(=O)OCc1ccc(Cl)cc1 407